# Computed heats of reaction (gas phase, 298.15 K, ±0.03 eV)

reaction: type | ΔH (eV)
ethane, CC + N#CC1CCC(OC=O)CC1 = CC(=O)OC1CCC(C#N)CC1 + methane, C: reverse of the exchange of groups with methane | -0.440
hydrogen cyanide, C#N + CC(=O)OC1CCC(C)CC1 = CC(=O)OC1CCC(C#N)CC1 + methane, C: reverse of the exchange of groups with methane | -0.401
CC(=O)OC1CCC(C(N)=O)CC1 = CC(=O)OC1CCC(C#N)CC1 + water, O: reverse of the addition of water to the C≡N bond | 0.716
acetic acid, CC(=O)O + N#CC1CCC(O)CC1 = CC(=O)OC1CCC(C#N)CC1 + water, O: reverse of the hydrolysis of the C(=O)-O bond | -0.169
CC(=O)OC1CCC(Cl)(C#N)CC1 + hydrogen chloride, Cl = CC(=O)OC1CCC(C#N)CC1 + chlorine, ClCl: reverse of the chlorination of a saturated carbon | 1.168
N#CC1CCC(OC(=O)CCl)CC1 + hydrogen chloride, Cl = CC(=O)OC1CCC(C#N)CC1 + chlorine, ClCl: reverse of the chlorination of a saturated carbon | 0.992
CC(=O)OC1CCC(C2CC2Cl)CC1 + hydrogen chloride, Cl = CC(=O)OC1CCC(C2CC2)CC1 + chlorine, ClCl: reverse of the chlorination of a saturated carbon | 1.222
CCCC1CCC(OC(C)=O)CC1 = CC(=O)OC1CCC(C2CC2)CC1 + hydrogen, [H][H]: reverse of the opening of the three-membered ring with hydrogen | 1.515
acetic acid, CC(=O)O + OC1CCC(C2CC2)CC1 = CC(=O)OC1CCC(C2CC2)CC1 + water, O: reverse of the hydrolysis of the C(=O)-O bond | -0.189
ethane, CC + O=COC1CCC(C2CC2)CC1 = CC(=O)OC1CCC(C2CC2)CC1 + methane, C: reverse of the exchange of groups with methane | -0.424
O=C(CCl)OC1CCC(C2CC2)CC1 + hydrogen chloride, Cl = CC(=O)OC1CCC(C2CC2)CC1 + chlorine, ClCl: reverse of the chlorination of a saturated carbon | 0.999
CC(=O)OC1CCC(C(C)C)CC1 = CC(=O)OC1CCC(C2CC2)CC1 + hydrogen, [H][H]: reverse of the opening of the three-membered ring with hydrogen | 1.543
CC(=O)OC1CCC(CN)CC1Cl + hydrogen chloride, Cl = CC(=O)OC1CCC(CN)CC1 + chlorine, ClCl: reverse of the chlorination of a saturated carbon | 1.305
CC(=O)OC1CCC(C)CC1 + methylamine, CN = CC(=O)OC1CCC(CN)CC1 + methane, C: reverse of the exchange of groups with methane | -0.182
acetic acid, CC(=O)O + NCC1CCC(O)CC1 = CC(=O)OC1CCC(CN)CC1 + water, O: reverse of the hydrolysis of the C(=O)-O bond | -0.189
CC(=O)OC1CCC(CN)C(Cl)C1 + hydrogen chloride, Cl = CC(=O)OC1CCC(CN)CC1 + chlorine, ClCl: reverse of the chlorination of a saturated carbon | 1.344
acetic acid, CC(=O)O + CN(C)C1CCC(O)CC1 = CC(=O)OC1CCC(N(C)C)CC1 + water, O: reverse of the hydrolysis of the C(=O)-O bond | -0.189
CC(=O)OC1(Cl)CCC(N(C)C)CC1 + hydrogen chloride, Cl = CC(=O)OC1CCC(N(C)C)CC1 + chlorine, ClCl: reverse of the chlorination of a saturated carbon | 1.299
ethane, CC + CN(C)C1CCC(OC=O)CC1 = CC(=O)OC1CCC(N(C)C)CC1 + methane, C: reverse of the exchange of groups with methane | -0.424
CC(=O)OC1CCC(N(C)C)C(Cl)C1 + hydrogen chloride, Cl = CC(=O)OC1CCC(N(C)C)CC1 + chlorine, ClCl: reverse of the chlorination of a saturated carbon | 1.311
CC(=O)OC1CCC(S(C)=O)CC1Cl + hydrogen chloride, Cl = CC(=O)OC1CCC(S(C)=O)CC1 + chlorine, ClCl: reverse of the chlorination of a saturated carbon | 1.256
ethane, CC + CS(=O)C1CCC(OC=O)CC1 = CC(=O)OC1CCC(S(C)=O)CC1 + methane, C: reverse of the exchange of groups with methane | -0.444
acetic acid, CC(=O)O + CS(=O)C1CCC(O)CC1 = CC(=O)OC1CCC(S(C)=O)CC1 + water, O: reverse of the hydrolysis of the C(=O)-O bond | -0.179
CC(=O)OC1(Cl)CCC(S(C)=O)CC1 + hydrogen chloride, Cl = CC(=O)OC1CCC(S(C)=O)CC1 + chlorine, ClCl: reverse of the chlorination of a saturated carbon | 1.263
ethane, CC + O=COC1CCC(S)CC1 = CC(=O)OC1CCC(S)CC1 + methane, C: reverse of the exchange of groups with methane | -0.430
CC(=O)OC1(Cl)CCC(S)CC1 + hydrogen chloride, Cl = CC(=O)OC1CCC(S)CC1 + chlorine, ClCl: reverse of the chlorination of a saturated carbon | 1.257
CC(=O)OC1CCC(S)C(Cl)C1 + hydrogen chloride, Cl = CC(=O)OC1CCC(S)CC1 + chlorine, ClCl: reverse of the chlorination of a saturated carbon | 1.298
acetic acid, CC(=O)O + OC1CCC(S)CC1 = CC(=O)OC1CCC(S)CC1 + water, O: reverse of the hydrolysis of the C(=O)-O bond | -0.184
CC(=O)OC1CCCC(Cl)C1 + hydrogen chloride, Cl = acetoxycyclohexane, CC(=O)OC1CCCCC1 + chlorine, ClCl: reverse of the chlorination of a saturated carbon | 1.370
ethane, CC + O=COC1CCCCC1 = acetoxycyclohexane, CC(=O)OC1CCCCC1 + methane, C: reverse of the exchange of groups with methane | -0.425
CC(=O)OC1CCC(Cl)CC1 + hydrogen chloride, Cl = acetoxycyclohexane, CC(=O)OC1CCCCC1 + chlorine, ClCl: reverse of the chlorination of a saturated carbon | 1.383
acetic acid, CC(=O)O + cyclohexanol, OC1CCCCC1 = acetoxycyclohexane, CC(=O)OC1CCCCC1 + water, O: reverse of the hydrolysis of the C(=O)-O bond | -0.190